Isomers of C13H9N3O2 (calculated, isolated molecules, 298.15 K, ±0.8 kcal/mol)

{"isomer": "O=C(Nc1ccccc1)c1ccc2onnc2c1", "delta_h_relative_to_the_lowest_isomer_listed_kcal_per_mol": 30.4}
{"isomer": "O=C(Oc1ccc[nH]1)c1cccc2nnccc12", "delta_h_relative_to_the_lowest_isomer_listed_kcal_per_mol": 31.0}
{"isomer": "COC(=O)c1nccc(-c2ccc(C#N)cc2)n1", "delta_h_relative_to_the_lowest_isomer_listed_kcal_per_mol": 10.6}
{"isomer": "O=C(Nc1cnco1)c1cccc2ccncc12", "delta_h_relative_to_the_lowest_isomer_listed_kcal_per_mol": 7.9}
{"isomer": "CC(=O)Oc1nccc(-c2ccc(C#N)cc2)n1", "delta_h_relative_to_the_lowest_isomer_listed_kcal_per_mol": 0.0}